## Computed enthalpies of isomers (isolated molecules, 298.15 K, ±0.3 kcal/mol)

### C11H20BrN7O2S

isomer: ΔH relative to the lowest isomer listed (kcal/mol)
- CC[C@@](C)(C[C@](C)(Br)CS(N)(=O)=O)c1n[nH]c(NNC#N)n1: 0.0
- CC[C@@](C)(C[C@@](C)(Br)CS(N)(=O)=O)c1n[nH]c(NNC#N)n1: 3.7

### C16H20N6O

- c1cc(/N=N/[C@@H]2CC[C@H]3CCC[C@]32CCc2ncon2)ncn1: 0.0
- c1cc(/N=N/[C@@H]2CC[C@@H]3CCC[C@@]32CCc2ncon2)ncn1: 1.1
- c1cc(/N=N/[C@@H]2CC[C@@H]3CCC[C@]32CCc2ncon2)ncn1: 10.8